Conformers, calculated (gas phase, atoms numbered as in the SMILES, hydrogens last, from a machine-learned potential, ±0.004 eV)

C[Si](C)(CCl)c1ncc[nH]1

conformer: shape, energy above the lowest (eV)
1: C1-Si2-C4-Cl5 177°; C1-Si2-C6-N7 29°, 0.000
2: C1-Si2-C4-Cl5 -61°; C1-Si2-C6-N7 -119°, 0.083

C[Si](C)(CF)[C@@H](C[C@@H]1CCN[C@@H]1CN)[C@@H]1COC[C@H]1Cl

1: C1-Si2-C4-F5 -63°; C1-Si2-C6-C7 171°; Si2-C6-C7-C8 -92°; C6-C7-C8-C9 -64°; N11-C12-C13-N14 66°, 0.000
2: C1-Si2-C4-F5 65°; C1-Si2-C6-C7 -42°; Si2-C6-C7-C8 -60°; C6-C7-C8-C9 -61°; N11-C12-C13-N14 58°, 0.020
3: C1-Si2-C4-F5 -171°; C1-Si2-C6-C7 -151°; Si2-C6-C7-C8 -67°; C6-C7-C8-C9 -64°; N11-C12-C13-N14 65°, 0.047
4: C1-Si2-C4-F5 -66°; C1-Si2-C6-C7 -160°; Si2-C6-C7-C8 -59°; C6-C7-C8-C9 -62°; N11-C12-C13-N14 179°, 0.052
5: C1-Si2-C4-F5 -65°; C1-Si2-C6-C7 87°; Si2-C6-C7-C8 -63°; C6-C7-C8-C9 -62°; N11-C12-C13-N14 59°, 0.088

C[Si](C)(CF)[C@@H](C[C@@H]1CCN[C@@H]1CN)[C@H]1COC[C@H]1Cl

1: C1-Si2-C4-F5 175°; C1-Si2-C6-C7 160°; Si2-C6-C7-C8 -152°; C6-C7-C8-C9 -173°; N11-C12-C13-N14 -56°, 0.000
2: C1-Si2-C4-F5 59°; C1-Si2-C6-C7 165°; Si2-C6-C7-C8 -151°; C6-C7-C8-C9 -179°; N11-C12-C13-N14 58°, 0.044
3: C1-Si2-C4-F5 -48°; C1-Si2-C6-C7 38°; Si2-C6-C7-C8 52°; C6-C7-C8-C9 -168°; N11-C12-C13-N14 59°, 0.057
4: C1-Si2-C4-F5 -61°; C1-Si2-C6-C7 -69°; Si2-C6-C7-C8 -153°; C6-C7-C8-C9 -178°; N11-C12-C13-N14 56°, 0.075
5: C1-Si2-C4-F5 -58°; C1-Si2-C6-C7 34°; Si2-C6-C7-C8 84°; C6-C7-C8-C9 -68°; N11-C12-C13-N14 57°, 0.079

C[Si](C)(CF)[C@@]12CCCCC[C@@H]1[C@]2(B(O)O)C(=O)Nc1nnon1

1: C1-Si2-C4-F5 -65°; C1-Si2-C6-C7 68°; C12-C13-B14-O15 -31°; C13-B14-O15-H44 -2°; C13-B14-O16-H45 175°; hydrogen bond N19-H···O16 2.19 Å, 0.000
2: C1-Si2-C4-F5 82°; C1-Si2-C6-C7 -103°; C12-C13-B14-O15 19°; C13-B14-O15-H44 -179°; C13-B14-O16-H45 -6°, 0.012
3: C1-Si2-C4-F5 -61°; C1-Si2-C6-C7 133°; C12-C13-B14-O15 16°; C13-B14-O15-H44 178°; C13-B14-O16-H45 175°, 0.073

C[Si](C)(CF)[C@@]12CCCCC[C@H]1[C@@]2(B(O)O)C(=O)Nc1nnon1

1: C1-Si2-C4-F5 -55°; C1-Si2-C6-C7 -162°; C12-C13-B14-O15 3°; C13-B14-O15-H44 -178°; C13-B14-O16-H45 -1°; hydrogen bond O16-H···O18 1.99 Å, 0.000
2: C1-Si2-C4-F5 166°; C1-Si2-C6-C7 -167°; C12-C13-B14-O15 0°; C13-B14-O15-H44 -177°; C13-B14-O16-H45 -1°; hydrogen bond O16-H···O18 1.98 Å, 0.094
3: C1-Si2-C4-F5 70°; C1-Si2-C6-C7 -7°; C12-C13-B14-O15 -122°; C13-B14-O15-H44 -1°; C13-B14-O16-H45 177°; hydrogen bond N19-H···O16 2.28 Å, 0.117
4: C1-Si2-C4-F5 162°; C1-Si2-C6-C7 -167°; C12-C13-B14-O15 -162°; C13-B14-O15-H44 179°; C13-B14-O16-H45 7°; hydrogen bond N19-H···O15 1.95 Å, 0.237
5: C1-Si2-C4-F5 -45°; C1-Si2-C6-C7 -34°; C12-C13-B14-O15 10°; C13-B14-O15-H44 7°; C13-B14-O16-H45 -5°; hydrogen bond O16-H···O18 2.02 Å, 0.240

C[Si](C)(CF)[C@@H]1CC[C@@H]2CCCCC[C@@H]21

1: C1-Si2-C4-F5 57°; C1-Si2-C6-C7 38°, 0.000
2: C1-Si2-C4-F5 -66°; C1-Si2-C6-C7 70°, 0.014
3: C1-Si2-C4-F5 -38°; C1-Si2-C6-C7 167°, 0.021
4: C1-Si2-C4-F5 -67°; C1-Si2-C6-C7 64°, 0.110
5: C1-Si2-C4-F5 57°; C1-Si2-C6-C7 50°, 0.113